**Bond lengths and angles (computed, isolated molecules, atoms numbered as in the SMILES, hydrogens last)**

CP(C)[C@H]1C(=O)NC(=O)[C@H]1C1CCC1

bond	length (Å)
C1-P2	1.838
P2-C3	1.833
P2-C4	1.878
C4-C5	1.509
C5=O6	1.208
C5-N7	1.385
N7-C8	1.384
C8=O9	1.206
C8-C10	1.523
C10-C11	1.520
C11-C12	1.546
C12-C13	1.544
C13-C14	1.545
C10-C4	1.547
C14-C11	1.550

angle	value (degrees)
C1-P2-C3	99.2
C1-P2-C4	101.6
C3-P2-C4	99.4
P2-C4-C5	111.4
P2-C4-C10	114.8
C5-C4-C10	104.4
C4-C5-O6	128.7
C4-C5-N7	107.0
O6-C5-N7	124.3
C5-N7-C8	114.5
N7-C8-O9	124.5
N7-C8-C10	107.0
O9-C8-C10	128.5
C8-C10-C11	114.8

CC[C@H]1CNCc2nn[nH]c21

bond	length (Å)
C1-C2	1.522
C2-C3	1.531
C3-C4	1.537
C4-N5	1.461
N5-C6	1.465
C6-C7	1.488
C7:N8	1.359
N8:N9	1.304
N9:N10	1.346
N10:C11	1.352
C11-C3	1.492
C11:C7	1.368

angle	value (degrees)
C1-C2-C3	113.7
C2-C3-C4	111.6
C2-C3-C11	113.4
C4-C3-C11	104.9
C3-C4-N5	110.0
C4-N5-C6	112.6
N5-C6-C7	106.9
C6-C7-N8	127.5
C6-C7-C11	123.0
N8-C7-C11	109.5
C7-N8-N9	108.6
N8-N9-N10	107.2
N9-N10-C11	111.5
N10-C11-C3	130.9